## Computed conformers (gas phase, atoms numbered as in the SMILES, hydrogens last, machine-learned potential, ±0.004 eV)

### Cc1ccc(C/C(Cl)=N\O)c(OC(F)(F)F)n1

conformer	shape	ΔE (eV)
1	C4-C5-C6-C7 -110°; C5-C6-C7-Cl8 57°; C7-N9-O10-H25 177°; C5-C11-O12-C13 -180°; C11-O12-C13-F14 180°	0.000
2	C4-C5-C6-C7 -74°; C5-C6-C7-Cl8 -77°; C7-N9-O10-H25 177°; C5-C11-O12-C13 -176°; C11-O12-C13-F14 -64°	0.002
3	C4-C5-C6-C7 -70°; C5-C6-C7-Cl8 -75°; C7-N9-O10-H25 177°; C5-C11-O12-C13 -178°; C11-O12-C13-F14 61°	0.002
4	C4-C5-C6-C7 107°; C5-C6-C7-Cl8 -57°; C7-N9-O10-H25 -178°; C5-C11-O12-C13 179°; C11-O12-C13-F14 62°	0.023

### Cc1ccc(C[C@H](O)/C=N/O)c(Br)c1

conformer	shape	ΔE (eV)
1	C4-C5-C6-C7 -79°; C5-C6-C7-O8 67°; C6-C7-O8-H23 -123°; C6-C7-C9-N10 122°; C9-N10-O11-H25 180°; hydrogen bond O8-H···N10 2.04 Å	0.000
2	C4-C5-C6-C7 -100°; C5-C6-C7-O8 -173°; C6-C7-O8-H23 -128°; C6-C7-C9-N10 122°; C9-N10-O11-H25 -179°; hydrogen bond O8-H···N10 2.05 Å	0.008
3	C4-C5-C6-C7 -100°; C5-C6-C7-O8 -174°; C6-C7-O8-H23 -127°; C6-C7-C9-N10 122°; C9-N10-O11-H25 -179°; hydrogen bond O8-H···N10 2.05 Å	0.009
4	C4-C5-C6-C7 -98°; C5-C6-C7-O8 -176°; C6-C7-O8-H23 176°; C6-C7-C9-N10 -123°; C9-N10-O11-H25 -179°	0.040

### Cc1ccc(C[C@H](O)S(=O)(=O)c2c(O)cncc2C#N)cn1

conformer	shape	ΔE (eV)
1	C4-C5-C6-C7 -59°; C5-C6-C7-O8 64°; C6-C7-O8-H31 177°; C6-C7-S9-O10 -50°; C7-S9-C12-C13 -108°; hydrogen bond O14-H···O10 1.74 Å	0.000
2	C4-C5-C6-C7 60°; C5-C6-C7-O8 -178°; C6-C7-O8-H31 -179°; C6-C7-S9-O10 38°; C7-S9-C12-C13 119°; hydrogen bond O14-H···O10 1.73 Å	0.005
3	C4-C5-C6-C7 -73°; C5-C6-C7-O8 -66°; C6-C7-O8-H31 -51°; C6-C7-S9-O10 74°; C7-S9-C12-C13 -114°; hydrogen bond O14-H···O10 1.75 Å	0.098
4	C4-C5-C6-C7 81°; C5-C6-C7-O8 -68°; C6-C7-O8-H31 -60°; C6-C7-S9-O10 65°; C7-S9-C12-C13 99°; hydrogen bond O14-H···O11 1.76 Å	0.131

### Cc1ccc(CCO)c(/N=C/[C@H]2C[C@@H]3N[C@@H]3[C@H]2O)c1

conformer	shape	ΔE (eV)
1	C4-C5-C6-C7 109°; C5-C6-C7-O8 78°; C6-C7-O8-H29 -44°; C5-C9-N10-C11 -127°; N10-C11-C12-C13 -151°; hydrogen bond O8-H···N10 1.84 Å; hydrogen bond O18-H···O8 1.91 Å	0.000
2	C4-C5-C6-C7 -103°; C5-C6-C7-O8 -77°; C6-C7-O8-H29 25°; C5-C9-N10-C11 132°; N10-C11-C12-C13 -143°; hydrogen bond O8-H···N10 1.90 Å; hydrogen bond O18-H···N10 2.28 Å	0.122
3	C4-C5-C6-C7 -104°; C5-C6-C7-O8 59°; C6-C7-O8-H29 63°; C5-C9-N10-C11 -134°; N10-C11-C12-C13 -123°; hydrogen bond O18-H···N10 1.96 Å	0.158
4	C4-C5-C6-C7 -97°; C5-C6-C7-O8 -179°; C6-C7-O8-H29 -61°; C5-C9-N10-C11 -133°; N10-C11-C12-C13 -120°; hydrogen bond O18-H···N10 1.98 Å	0.169
5	C4-C5-C6-C7 -97°; C5-C6-C7-O8 61°; C6-C7-O8-H29 -55°; C5-C9-N10-C11 -136°; N10-C11-C12-C13 -3°	0.257

### Cc1ccc(CCO)c(/N=C\[C@H]2C[C@H]3N[C@H]3[C@@H]2O)c1

conformer	shape	ΔE (eV)
1	C4-C5-C6-C7 -96°; C5-C6-C7-O8 -179°; C6-C7-O8-H29 71°; C5-C9-N10-C11 108°; N10-C11-C12-C13 170°	0.000
2	C4-C5-C6-C7 -101°; C5-C6-C7-O8 -77°; C6-C7-O8-H29 29°; C5-C9-N10-C11 121°; N10-C11-C12-C13 110°; hydrogen bond O8-H···N10 1.93 Å	0.001
3	C4-C5-C6-C7 105°; C5-C6-C7-O8 179°; C6-C7-O8-H29 -176°; C5-C9-N10-C11 -90°; N10-C11-C12-C13 156°	0.002
4	C4-C5-C6-C7 104°; C5-C6-C7-O8 178°; C6-C7-O8-H29 65°; C5-C9-N10-C11 -90°; N10-C11-C12-C13 155°	0.018
5	C4-C5-C6-C7 -101°; C5-C6-C7-O8 -78°; C6-C7-O8-H29 33°; C5-C9-N10-C11 119°; N10-C11-C12-C13 103°; hydrogen bond O8-H···N10 1.95 Å	0.122

### Cc1ccc(CCO)cc1C

conformer	shape	ΔE (eV)
1	C4-C5-C6-C7 -82°; C5-C6-C7-O8 -62°; C6-C7-O8-H21 56°	0.000
2	C4-C5-C6-C7 -90°; C5-C6-C7-O8 -180°; C6-C7-O8-H21 -180°	0.058
3	C4-C5-C6-C7 91°; C5-C6-C7-O8 178°; C6-C7-O8-H21 64°	0.059
4	C4-C5-C6-C7 97°; C5-C6-C7-O8 69°; C6-C7-O8-H21 -172°	0.079